# Calculated reaction enthalpies from bond strengths (gas phase, 298.15 K, bond dissociation enthalpies in kcal/mol, machine-learned potential, ±0.5 kcal/mol)

CC(=O)OC(C)(C)CF + ClCl → Cl + CC(=O)OC(C)(C)C(F)Cl; broken H-C in CC(=O)OC(C)(C)CF 99.5, Cl-Cl in ClCl 57.8; formed H-Cl in Cl 103.0, C-Cl in CC(=O)OC(C)(C)C(F)Cl 84.9; ΔH 157.3 - 187.9 = -30.6 kcal/mol

CC(=O)OC(C)(C)CN + C → CC(C)=O + CC(C)(O)CN; broken C-O in CC(=O)OC(C)(C)CN 98.2, C-H in C 104.7; formed C-C in CC(C)=O 84.2, O-H in CC(C)(O)CN 107.8; ΔH 202.9 - 192.0 = 10.9 kcal/mol

CC(C)(Br)CC#N + Cl → CC(Br)(CCl)CC#N + [H][H]; broken C-H in CC(C)(Br)CC#N 100.6, Cl-H in Cl 103.0; formed C-Cl in CC(Br)(CCl)CC#N 82.1, H-H in [H][H] 104.1; ΔH 203.6 - 186.2 = 17.4 kcal/mol